Conformers (computed, gas phase, atoms numbered as in the SMILES, hydrogens last, ±0.4 kJ/mol)

CC(C)(C)[C@@H]1C[C@@H](C#N)OC1=O

conformer: shape | relative energy (kJ/mol)
1: C1-C2-C5-C6 68° | 0.00
2: C1-C2-C5-C6 56° | 5.57

CC(C)(C)[C@@H]1C[C@@H](C(=O)O)OC1=O

1: C1-C2-C5-C6 -51°; C6-C7-C8-O9 88°; C7-C8-O10-H27 176° | 0.00
2: C1-C2-C5-C6 69°; C6-C7-C8-O9 -51°; C7-C8-O10-H27 -2° | 1.69
3: C1-C2-C5-C6 -51°; C6-C7-C8-O9 -88°; C7-C8-O10-H27 -178° | 1.72
4: C1-C2-C5-C6 177°; C6-C7-C8-O9 -63°; C7-C8-O10-H27 2° | 4.84
5: C1-C2-C5-C6 69°; C6-C7-C8-O9 -18°; C7-C8-O10-H27 179° | 5.17

CC(C)(C)[C@@H]1C[C@@H](C(F)(F)F)C(=O)O1

1: C1-C2-C5-C6 -59°; C6-C7-C8-F9 57° | 0.00
2: C1-C2-C5-C6 -68°; C6-C7-C8-F9 63° | 1.63

CC(C)(C)[C@@H]1C[C@@H](C2CC2)C(=O)O1

1: C1-C2-C5-C6 61°; C6-C7-C8-C9 159° | 0.00
2: C1-C2-C5-C6 -177°; C6-C7-C8-C9 -94° | 2.07
3: C1-C2-C5-C6 174°; C6-C7-C8-C9 -158° | 3.38
4: C1-C2-C5-C6 -60°; C6-C7-C8-C9 23° | 4.44

CC(C)(C)[C@@H]1C[C@H](C2CC2)C(=O)O1

1: C1-C2-C5-C6 -179°; C6-C7-C8-C9 86° | 0.00
2: C1-C2-C5-C6 -60°; C6-C7-C8-C9 -85° | 0.59
3: C1-C2-C5-C6 -178°; C6-C7-C8-C9 33° | 1.42

CC(C)(C)[C@@H]1C[C@H](C2CC2)OC1=O

1: C1-C2-C5-C6 -170°; C6-C7-C8-C9 160° | 0.00
2: C1-C2-C5-C6 -170°; C6-C7-C8-C9 -151° | 0.73
3: C1-C2-C5-C6 69°; C6-C7-C8-C9 28° | 3.85